Tautomeric equilibria (computed, gas phase, 298.15 K, ±0.5 kcal/mol)

| tautomer A | tautomer B | ΔH (A to B) (kcal/mol) | ΔG (A to B) (kcal/mol) | B at equilibrium (%) |
| --- | --- | --- | --- | --- |
| O=C(NCBr)OCO | OCOC(O)=NCBr | 20.3 | 20.2 | <1 |
| O=C(NCBr)OCS | OC(=NCBr)OCS | 18.9 | 19.4 | <1 |
| O=C(NCBr)OC[N+](=O)[O-] | [O-][N+](O)=COC(O)=NCBr | 36.3 | 36.1 | <1 |
| O=C(NCBr)OC[N+](=O)[O-] | O=C(NCBr)OC=[N+]([O-])O | 16.7 | 16.3 | <1 |
| O=C(NCBr)OC[N+](=O)[O-] | O=[N+]([O-])COC(O)=NCBr | 19.3 | 19.7 | <1 |
| O=C(NCBr)OCc1ccccc1 | OC(=NCBr)OCc1ccccc1 | 18.4 | 18.4 | <1 |
| O=C(NCC(F)(F)F)OCBr | OC(=NCC(F)(F)F)OCBr | 17.9 | 17.5 | <1 |
| O=C(NCC(F)(F)F)OCO | OCOC(O)=NCC(F)(F)F | 17.0 | 17.3 | <1 |
| O=C(NCC(F)(F)F)OC[N+](=O)[O-] | O=C(NCC(F)(F)F)OC=[N+]([O-])O | 16.9 | 16.4 | <1 |
| O=C(NCC(F)(F)F)OC[N+](=O)[O-] | [O-][N+](O)=COC(O)=NCC(F)(F)F | 35.7 | 35.2 | <1 |
| O=C(NCC(F)(F)F)OC[N+](=O)[O-] | O=[N+]([O-])COC(O)=NCC(F)(F)F | 18.8 | 19.1 | <1 |
| O=C(NCC(F)(F)F)OCc1ccccc1 | OC(=NCC(F)(F)F)OCc1ccccc1 | 17.5 | 17.6 | <1 |
| O=C(NCC1CC1)OCBr | OC(=NCC1CC1)OCBr | 20.5 | 20.6 | <1 |
| O=C(NCC1CC1)OCC(F)(F)F | OC(=NCC1CC1)OCC(F)(F)F | 19.9 | 19.9 | <1 |
| O=C(NCC1CC1)OCCO | OCCOC(O)=NCC1CC1 | 18.6 | 18.8 | <1 |
| O=C(NCC1CC1)OCCc1ccccc1 | OC(=NCC1CC1)OCCc1ccccc1 | 20.0 | 20.0 | <1 |